Calculated geometry and vibrations (gas phase, Å, at the energy minimum):

NCc1cccc2ccccc12 (1-aminomethylnaphthalene), C11H11N:

23
C11H11N
C -2.024 -1.262 -1.885
H 2.692 1.697 0.772
C -1.785 0.202 1.527
N 3.093 -0.228 0.114
C -2.366 -0.872 -0.617
C -0.876 0.853 2.316
C 2.233 0.958 0.117
H 2.676 -0.958 -0.450
C -1.432 -0.210 0.218
C 0.424 1.111 1.832
H 1.181 -0.159 -1.989
H -3.359 -1.062 -0.232
H -1.149 1.173 3.312
H -2.785 -0.002 1.886
H 1.133 1.628 2.466
C 0.815 0.721 0.573
H -0.464 -1.301 -3.380
H 3.145 -0.602 1.054
C -0.728 -1.000 -2.376
H 2.245 1.385 -0.887
H -2.745 -1.765 -2.514
C -0.124 0.051 -0.270
C 0.197 -0.361 -1.589

Harmonic vibrations (cm^-1): 95, 107, 168, 190, 229, 306, 337, 432, 436, 473, 492, 517, 558, 599, 660, 711, 746, 791, 802, 814, 857, 877, 899, 918, 929, 974, 989, 999, 1034, 1059, 1085, 1104, 1152, 1165, 1185, 1189, 1235, 1263, 1292, 1367, 1376, 1398, 1414, 1428, 1475, 1497, 1507, 1553, 1629, 1641, 1670, 1673, 3055, 3100, 3168, 3174, 3178, 3183, 3196, 3200, 3207, 3494, 3575
Zero-point energy: 507 kJ/mol
Entropy at 298.15 K (vibrations below 60 cm^-1 counted as 60): 399.8 J/(mol K)
Rotational constants (GHz): 1.384, 0.933, 0.583

Nc1ccc(-c2cccc3ccccc23)cc1 (1-(4-aminophenyl)naphthalene), C16H13N:

30
C16H13N
H -3.684 0.006 2.301
H -1.572 2.040 -1.301
C -2.108 0.219 0.863
H 2.858 -2.900 -0.159
H -3.285 0.508 4.630
H 0.221 0.773 3.879
H -1.767 0.795 5.242
C -2.629 0.192 2.149
H 2.768 -0.925 -3.959
H 3.754 -2.614 -2.459
C 2.946 -1.984 -2.115
H -0.741 2.238 -3.625
C 0.849 -0.346 -1.184
H 1.130 0.823 1.597
C -0.219 0.501 -0.748
H -2.765 0.057 0.019
C 2.400 -1.044 -2.948
C 0.075 0.635 1.745
C -0.748 0.436 0.634
C -1.798 0.389 3.253
C -0.770 1.397 -1.637
H 1.135 0.827 -4.392
C 1.420 -1.346 -0.353
N -2.304 0.297 4.552
H 1.031 -1.485 0.644
C 2.441 -2.141 -0.806
C -0.437 0.614 3.034
C -0.290 1.516 -2.958
C 1.339 -0.212 -2.512
C 0.751 0.736 -3.384

Harmonic vibrations (cm^-1): 45, 65, 69, 160, 178, 185, 258, 277, 293, 343, 386, 417, 434, 448, 475, 512, 519, 557, 577, 586, 625, 640, 669, 686, 740, 750, 791, 803, 813, 820, 832, 850, 854, 881, 924, 958, 974, 978, 980, 989, 1000, 1034, 1040, 1075, 1091, 1137, 1143, 1160, 1178, 1198, 1204, 1230, 1273, 1306, 1308, 1323, 1352, 1364, 1405, 1429, 1457, 1475, 1495, 1547, 1562, 1622, 1628, 1636, 1656, 1668, 1674, 3169, 3169, 3173, 3175, 3182, 3186, 3187, 3189, 3200, 3200, 3210, 3568, 3671
Zero-point energy: 642 kJ/mol
Entropy at 298.15 K (vibrations below 60 cm^-1 counted as 60): 472.6 J/(mol K)
Rotational constants (GHz): 1.048, 0.286, 0.237